# Proton affinities (computed, gas phase, 298.15 K, ±0.5 kcal/mol)

## CNC1CCCS1

ion formed	atom	proton affinity (kcal/mol)
C[NH2+]C1CCCS1	N	224.4

## CNC1CCCSC1

ion formed	atom	proton affinity (kcal/mol)
C[NH2+]C1CCCSC1	N	230.4
CNC1CCC[SH+]C1	S	208.0

## CNC1CCCc2ccccc2C1

ion formed	atom	proton affinity (kcal/mol)
C[NH2+]C1CCCc2ccccc2C1	N	228.9

## CNC1CCN(C(C)c2ccn[nH]2)CN1

ion formed	atom	proton affinity (kcal/mol)
CNC1CC[NH+](C(C)c2ccn[nH]2)CN1	N	231.2
CNC1CCN(C(C)c2ccn[nH]2)C[NH2+]1	N	229.0
C[NH2+]C1CCN(C(C)c2ccn[nH]2)CN1	N	223.8